# Bond dissociation enthalpies (calculated, isolated molecules, 298.15 K, some bonds left out, ±0.5 kcal/mol)

## COC(=O)C(CO)CS(C)(=O)=O

| bond | radicals formed | bond dissociation enthalpy (kcal/mol) |
| --- | --- | --- |
| C-S | COC(=O)C(CO)C[S](=O)=O + [CH3] | 70.7 |
| C-S | [CH2]C(CO)C(=O)OC + C[S](=O)=O | 71.0 |
| C-C | COC(=O)[CH]CS(C)(=O)=O + [CH2]O | 79.7 |
| C-C | COC(=O)[CH]CO + [CH2]S(C)(=O)=O | 86.4 |
| C-O | [CH3] + CS(=O)(=O)CC(CO)C([O])=O | 88.8 |
| C-C | CO[C]=O + CS(=O)(=O)C[CH]CO | 88.9 |
| C-H | COC(=O)[C](CO)CS(C)(=O)=O + [H] | 89.5 |
| C-H | COC(=O)C([CH]O)CS(C)(=O)=O + [H] | 94.0 |
| C-O | [CH2]C(CS(C)(=O)=O)C(=O)OC + [OH] | 95.1 |
| C-H | [CH2]OC(=O)C(CO)CS(C)(=O)=O + [H] | 98.3 |
| C-H | COC(=O)C([CH]S(C)(=O)=O)CO + [H] | 99.8 |
| C-O | C[O] + CS(=O)(=O)CC([C]=O)CO | 100.7 |
| C-H | [CH2]S(=O)(=O)CC(CO)C(=O)OC + [H] | 104.9 |
| O-H | COC(=O)C(C[O])CS(C)(=O)=O + [H] | 105.5 |

## CB(C)Cc1ccc(F)cc1

| bond | radicals formed | bond dissociation enthalpy (kcal/mol) |
| --- | --- | --- |
| C-H | CB(C)[CH]c1ccc(F)cc1 + [H] | 84.7 |
| C-B | C[B]C + [CH2]c1ccc(F)cc1 | 90.6 |
| C-H | [CH2]B(C)Cc1ccc(F)cc1 + [H] | 96.7 |
| C-C | [CH2]B(C)C + Fc1cc[c]cc1 | 97.5 |
| C-B | [CH3] + C[B]Cc1ccc(F)cc1 | 104.0 |
| C-H | CB(C)Cc1[c]cc(F)cc1 + [H] | 112.6 |
| C-H | CB(C)Cc1c[c]c(F)cc1 + [H] | 114.8 |
| C-F | CB(C)Cc1cc[c]cc1 + [F] | 126.6 |

## C=Cc1ccc(C=O)nn1

| bond | radicals formed | bond dissociation enthalpy (kcal/mol) |
| --- | --- | --- |
| C-H | C=Cc1ccc([C]=O)nn1 + [H] | 93.9 |
| C-C | C=Cc1cc[c]nn1 + [CH]=O | 95.4 |
| C-H | C=[C]c1ccc(C=O)nn1 + [H] | 105.3 |
| C-H | C=Cc1[c]cc(C=O)nn1 + [H] | 110.7 |
| C-H | [CH]=Cc1ccc(C=O)nn1 + [H] | 110.8 |
| C-H | C=Cc1c[c]c(C=O)nn1 + [H] | 113.5 |
| C-C | [CH]=C + O=Cc1cc[c]nn1 | 114.5 |

## CCC(=O)N(C)C

| bond | radicals formed | bond dissociation enthalpy (kcal/mol) |
| --- | --- | --- |
| C-C | [CH2]C + CN(C)[C]=O | 84.6 |
| C-C | [CH3] + [CH2]C(=O)N(C)C | 86.9 |
| C-N | CCC(=O)[N]C + [CH3] | 88.1 |
| C-N | CC[C]=O + C[N]C | 89.8 |
| C-H | [CH2]N(C)C(=O)CC + [H] | 91.6 |
| C-H | C[CH]C(=O)N(C)C + [H] | 94.4 |
| C-H | [CH2]CC(=O)N(C)C + [H] | 101.7 |

## COC(=O)CC(N)CN

| bond | radicals formed | bond dissociation enthalpy (kcal/mol) |
| --- | --- | --- |
| C-C | COC(=O)C[CH]N + [CH2]N | 76.5 |
| C-C | [CH2]C(=O)OC + N[CH]CN | 79.5 |
| C-N | [CH2]C(N)CC(=O)OC + [NH2] | 87.0 |
| C-O | [CH3] + NCC(N)CC([O])=O | 88.1 |
| C-N | COC(=O)C[CH]CN + [NH2] | 88.6 |
| C-H | COC(=O)C[C](N)CN + [H] | 90.2 |
| C-H | COC(=O)CC(N)[CH]N + [H] | 91.3 |
| C-C | CO[C]=O + [CH2]C(N)CN | 95.0 |
| C-H | COC(=O)[CH]C(N)CN + [H] | 95.5 |
| N-H | COC(=O)CC(N)C[NH] + [H] | 99.9 |
| C-H | [CH2]OC(=O)CC(N)CN + [H] | 100.7 |
| N-H | COC(=O)CC([NH])CN + [H] | 100.8 |
| C-O | C[O] + NCC(N)C[C]=O | 101.1 |

## CCC(=N)C(=O)OC

| bond | radicals formed | bond dissociation enthalpy (kcal/mol) |
| --- | --- | --- |
| C-C | [CH3] + [CH2]C(=N)C(=O)OC | 79.9 |
| C-H | C[CH]C(=N)C(=O)OC + [H] | 87.5 |
| C-C | CC[C]=N + CO[C]=O | 89.6 |
| C-C | [CH2]C + COC(=O)[C]=N | 91.6 |
| N-H | CCC(=[N])C(=O)OC + [H] | 93.2 |
| C-H | [CH2]OC(=O)C(=N)CC + [H] | 99.6 |
| C-O | CCC(=N)[C]=O + C[O] | 100.9 |
| C-H | [CH2]CC(=N)C(=O)OC + [H] | 101.9 |

## CC(C)(C)CC1CCC2CCCCCOC2C1

| bond | radicals formed | bond dissociation enthalpy (kcal/mol) |
| --- | --- | --- |
| C-C | C[C](C)C + [CH2]C1CCC2CCCCCOC2C1 | 84.7 |
| C-C | [CH3] + C[C](C)CC1CCC2CCCCCOC2C1 | 85.9 |
| C-C | [CH2]C(C)(C)C + [CH]1CCC2CCCCCOC2C1 | 86.8 |
| C-H | CC(C)(C)CC1CCC2CCCC[CH]OC2C1 + [H] | 93.1 |
| C-H | CC(C)(C)CC1CCC2CC[CH]CCOC2C1 + [H] | 94.0 |
| C-H | CC(C)(C)CC1CCC2[CH]CCCCOC2C1 + [H] | 94.3 |
| C-H | CC(C)(C)C[C]1CCC2CCCCCOC2C1 + [H] | 94.5 |
| C-H | CC(C)(C)CC1CCC2CCCCCO[C]2C1 + [H] | 95.2 |
| C-H | CC(C)(C)[CH]C1CCC2CCCCCOC2C1 + [H] | 95.8 |
| C-H | CC(C)(C)CC1CCC2CCC[CH]COC2C1 + [H] | 96.1 |
| C-H | CC(C)(C)CC1CCC2C[CH]CCCOC2C1 + [H] | 96.6 |
| C-H | CC(C)(C)CC1CC[C]2CCCCCOC2C1 + [H] | 97.1 |
| C-H | CC(C)(C)CC1C[CH]C2CCCCCOC2C1 + [H] | 97.1 |
| C-H | CC(C)(C)CC1[CH]CC2CCCCCOC2C1 + [H] | 98.3 |
| C-H | CC(C)(C)CC1[CH]C2OCCCCCC2CC1 + [H] | 99.5 |
| C-H | [CH2]C(C)(C)CC1CCC2CCCCCOC2C1 + [H] | 102.7 |

## O=C(Cc1cccs1)ON=Cc1ccco1

| bond | radicals formed | bond dissociation enthalpy (kcal/mol) |
| --- | --- | --- |
| N-O | [O]C(=O)Cc1cccs1 + [N]=Cc1ccco1 | 54.0 |
| C-O | O=[C]Cc1cccs1 + [O]N=Cc1ccco1 | 72.9 |
| C-C | O=[C]ON=Cc1ccco1 + [CH2]c1cccs1 | 76.4 |
| C-H | O=C([CH]c1cccs1)ON=Cc1ccco1 + [H] | 82.5 |
| C-C | [CH2]C(=O)ON=Cc1ccco1 + [c]1cccs1 | 103.3 |
| C-H | O=C(Cc1cccs1)ON=[C]c1ccco1 + [H] | 106.1 |
| C-H | O=C(Cc1c[c]cs1)ON=Cc1ccco1 + [H] | 115.6 |
| C-H | O=C(Cc1[c]ccs1)ON=Cc1ccco1 + [H] | 115.7 |
| C-H | O=C(Cc1cc[c]s1)ON=Cc1ccco1 + [H] | 117.8 |
| C-H | O=C(Cc1cccs1)ON=Cc1cc[c]o1 + [H] | 119.8 |
| C-H | O=C(Cc1cccs1)ON=Cc1c[c]co1 + [H] | 120.1 |
| C-H | O=C(Cc1cccs1)ON=Cc1[c]cco1 + [H] | 120.7 |
| C-C | [CH]=NOC(=O)Cc1cccs1 + [c]1ccco1 | 122.0 |